**Calculated deprotonation enthalpies (gas phase, 298.15 K, machine-learned potential, ±0.02 eV)**

**C#CCC1OC1CO**

ion formed: atom, deprotonation enthalpy (eV)
[C-]#CCC1OC1CO: C, 15.889
C#CCC1OC1C[O-]: O, 16.030

**C#CCC1OC1Cl**

[C-]#CCC1OC1Cl: C, 16.111